Heats of reaction, computed (gas phase, 298.15 K, ±3 kJ/mol)

| reaction | ΔH (kJ/mol) | Gibbs energy of reaction (kJ/mol) | log10 K |
| --- | --- | --- | --- |
| CC(=O)OCCc1cccc(C)c1 + ClCl → CC(=O)OCCc1cccc(CCl)c1 + Cl | -117 | -108 | 19.0 |